**Heats of reaction, computed (gas phase, 298.15 K, machine-learned potential, ±0.04 eV)**

reaction,type,ΔH (eV),Gibbs energy of reaction (eV),log10 K
CC(=O)c1cccc(OC[N+](=O)[O-])c1 + methylamine (CN) → CN=C(C)c1cccc(OC[N+](=O)[O-])c1 + water (O),imine formation with methylamine,-0.024,0.027,-0.5
CC(=O)c1cccc(OC[N+](=O)[O-])c1 + hydrogen cyanide (C#N) → CC(O)(C#N)c1cccc(OC[N+](=O)[O-])c1,addition of hydrogen cyanide to the carbonyl group,-0.318,0.183,-3.1
CC(=O)c1cccc(OC[N+](=O)[O-])c1 + hydrogen ([H][H]) → CC(O)c1cccc(OC[N+](=O)[O-])c1,hydrogenation of the C=O bond,-0.532,-0.153,2.6
CC(=O)c1cccc(OC[N+](=O)[O-])c1 + methane (C) → ethane (CC) + O=Cc1cccc(OC[N+](=O)[O-])c1,exchange of groups with methane,0.389,0.353,-6.0
CC(=O)c1cccc(OC[N+](=O)[O-])c1 + nitric acid (O[N+](=O)[O-]) → CC(=O)c1cc(OC[N+](=O)[O-])ccc1[N+](=O)[O-] + water (O),nitration of the aromatic ring with nitric acid,-1.037,-0.978,16.5
CC(=O)c1cccc(OC[N+](=O)[O-])c1 + 3 hydrogen ([H][H]) → CC(=O)c1cccc(OCN)c1 + 2 water (O),reduction of the nitro group with hydrogen,-4.813,-4.674,79.0
CC(=O)c1cccc(OC[N+](=O)[O-])c1 + methanol (CO) → COC(C)(O)c1cccc(OC[N+](=O)[O-])c1,addition of methanol to the carbonyl group,-0.285,0.301,-5.1
CC(=O)c1cccc(OC[N+](=O)[O-])c1 + water (O) → CC(O)(O)c1cccc(OC[N+](=O)[O-])c1,hydration of the carbonyl group,-0.143,0.373,-6.3
CC(C)(C)COc1cccc(-c2ccccc2)c1 + chlorine (ClCl) → CC(C)(CCl)COc1cccc(-c2ccccc2)c1 + hydrogen chloride (Cl),chlorination of a saturated carbon,-1.253,-1.208,20.4
CC(C)(C)COc1cccc(-c2ccccc2)c1 + chlorine (ClCl) → CC(C)(C)COc1cccc(-c2ccccc2)c1Cl + hydrogen chloride (Cl),chlorination of the aromatic ring,-1.138,-1.107,18.7
CC(C)(C)COc1cccc(-c2ccccc2)c1 + chlorine (ClCl) → CC(C)(C)C(Cl)Oc1cccc(-c2ccccc2)c1 + hydrogen chloride (Cl),chlorination of a saturated carbon,-1.400,-1.352,22.8
CC(C)(C)COc1cccc(-c2ccccc2)c1 + chlorine (ClCl) → CC(C)(C)COc1cccc(-c2ccccc2Cl)c1 + hydrogen chloride (Cl),chlorination of the aromatic ring,-1.207,-1.172,19.8
CC(C)(C)COc1cccc(-c2ccccc2)c1 + nitric acid (O[N+](=O)[O-]) → CC(C)(C)COc1cccc(-c2ccccc2)c1[N+](=O)[O-] + water (O),nitration of the aromatic ring with nitric acid,-1.063,-1.002,16.9
CC(C)(C)COc1cccc(-c2ccccc2)c1 + methane (C) → neopentane (CC(C)(C)C) + COc1cccc(-c2ccccc2)c1,exchange of groups with methane,0.257,0.211,-3.6
CC(C)(C)COc1cccc(-c2ccccc2)c1 + nitric acid (O[N+](=O)[O-]) → CC(C)(C)COc1ccc([N+](=O)[O-])c(-c2ccccc2)c1 + water (O),nitration of the aromatic ring with nitric acid,-1.167,-1.098,18.6